# Computed bonds broken and formed (gas phase, 298.15 K, bond dissociation enthalpies in kcal/mol, machine-learned potential, ±0.5 kcal/mol)

CSC(C)CC(C)=O + hydrogen sulfide (S) → methanethiol (CS) + CSCCC(C)=O: ΔH 6.4 kcal/mol
  broken: C-C in CSC(C)CC(C)=O 82.3, S-H in hydrogen sulfide (S) 90.9
  formed: C-S in methanethiol (CS) 74.4, C-H in CSCCC(C)=O 92.4